## Conformers, computed (isolated molecules, atoms numbered as in the SMILES, hydrogens last, ±0.4 kJ/mol)

### C#C[C@H](O)[C@H](C)O

conformer: shape, energy above the lowest (kJ/mol)
1: C2-C3-O4-H10 -74°; C2-C3-C5-C6 -177°; C3-C5-O7-H15 -66°, 0.0
2: C2-C3-O4-H10 53°; C2-C3-C5-C6 -64°; C3-C5-O7-H15 -51°, 0.0
3: C2-C3-O4-H10 -168°; C2-C3-C5-C6 -63°; C3-C5-O7-H15 -173°; hydrogen bond O4-H···O7 2.14 Å, 5.7
4: C2-C3-O4-H10 52°; C2-C3-C5-C6 61°; C3-C5-O7-H15 69°, 6.6
5: C2-C3-O4-H10 35°; C2-C3-C5-C6 -173°; C3-C5-O7-H15 50°, 7.0

### C#C[C@]1(OC)CC[C@H](CO)[C@@](NN)(C(F)(F)F)N1

1: C2-C3-O4-C5 -176°; C7-C8-C9-O10 -62°; C8-C9-O10-H30 179°; C8-C11-N12-N13 -178°; C11-N12-N13-H32 139°; C2 on C3 axial; O4 on C3 equatorial; C9 on C8 equatorial; N12 on C11 axial; C14 on C11 equatorial; hydrogen bond N12-H···O10 2.08 Å, 0.0
2: C2-C3-O4-C5 -175°; C7-C8-C9-O10 149°; C8-C9-O10-H30 76°; C8-C11-N12-N13 -168°; C11-N12-N13-H32 -143°; C2 on C3 axial; O4 on C3 equatorial; C9 on C8 equatorial; N12 on C11 axial; C14 on C11 equatorial, 4.4
3: C2-C3-O4-C5 62°; C7-C8-C9-O10 63°; C8-C9-O10-H30 178°; C8-C11-N12-N13 -172°; C11-N12-N13-H32 -37°; C2 on C3 axial; O4 on C3 equatorial; C9 on C8 equatorial; N12 on C11 axial; C14 on C11 equatorial, 4.5
4: C2-C3-O4-C5 -174°; C7-C8-C9-O10 63°; C8-C9-O10-H30 74°; C8-C11-N12-N13 -171°; C11-N12-N13-H32 -37°; C2 on C3 axial; O4 on C3 equatorial; C9 on C8 equatorial; N12 on C11 axial; C14 on C11 equatorial, 6.0
5: C2-C3-O4-C5 54°; C7-C8-C9-O10 -44°; C8-C9-O10-H30 -41°; C8-C11-N12-N13 -59°; C11-N12-N13-H32 -47°; hydrogen bond N13-H···N18 2.23 Å, 9.7

### C#C[C@]1(OC)CC[C@@H](CO)[C@](NN)(C(F)(F)F)N1

1: C2-C3-O4-C5 -60°; C7-C8-C9-O10 -147°; C8-C9-O10-H30 -76°; C8-C11-N12-N13 165°; C11-N12-N13-H32 149°; C2 on C3 equatorial; O4 on C3 axial; C9 on C8 equatorial; N12 on C11 axial; C14 on C11 equatorial; hydrogen bond N13-H···O4 2.25 Å, 0.0
2: C2-C3-O4-C5 57°; C7-C8-C9-O10 62°; C8-C9-O10-H30 -177°; C8-C11-N12-N13 -176°; C11-N12-N13-H32 91°; C2 on C3 equatorial; O4 on C3 axial; C9 on C8 equatorial; N12 on C11 axial; C14 on C11 equatorial; hydrogen bond N12-H···O10 2.04 Å, 0.7
3: C2-C3-O4-C5 43°; C7-C8-C9-O10 -62°; C8-C9-O10-H30 -74°; C8-C11-N12-N13 174°; C11-N12-N13-H32 140°; C2 on C3 equatorial; O4 on C3 axial; C9 on C8 equatorial; N12 on C11 axial; C14 on C11 equatorial, 3.3
4: C2-C3-O4-C5 -61°; C7-C8-C9-O10 62°; C8-C9-O10-H30 -179°; C8-C11-N12-N13 177°; C11-N12-N13-H32 -138°; C2 on C3 equatorial; O4 on C3 axial; C9 on C8 equatorial; N12 on C11 axial; C14 on C11 equatorial; hydrogen bond N12-H···O10 2.10 Å, 7.3
5: C2-C3-O4-C5 52°; C7-C8-C9-O10 -69°; C8-C9-O10-H30 -77°; C8-C11-N12-N13 45°; C11-N12-N13-H32 -162°; C2 on C3 equatorial; O4 on C3 axial; C9 on C8 equatorial; N12 on C11 axial; C14 on C11 equatorial; hydrogen bond N13-H···O4 2.20 Å, 17.8